Bonds broken and formed, calculated (isolated molecules, 298.15 K, bond dissociation enthalpies in kcal/mol, ±0.5 kcal/mol):

COC(=O)c1ccc(F)nn1 + C → COC + O=Cc1ccc(F)nn1
Broken: O-C in COC(=O)c1ccc(F)nn1 101.4, C-H in C 104.7
Formed: O-C in COC 83.5, C-H in O=Cc1ccc(F)nn1 94.2
ΔH = 206.1 - 177.7 = 28.4 kcal/mol

CC(=O)c1ccc(Cl)cc1C(F)(F)F + [H][H] → CC(=O)c1ccc(Cl)cc1 + FC(F)F
Broken: C-C in CC(=O)c1ccc(Cl)cc1C(F)(F)F 102.6, H-H in [H][H] 104.1
Formed: C-H in CC(=O)c1ccc(Cl)cc1 112.0, C-H in FC(F)F 106.6
ΔH = 206.7 - 218.6 = -11.9 kcal/mol

CCCC(=O)CN(C)C + C → CN(C)C + CCCC(C)=O
Broken: N-C in CCCC(=O)CN(C)C 73.1, C-H in C 104.7
Formed: N-C in CN(C)C 78.8, C-H in CCCC(C)=O 96.4
ΔH = 177.8 - 175.2 = 2.6 kcal/mol